**Computed isomers (gas phase, 298.15 K)**

C8H15NO3S (±1 kJ/mol):

isomer: enthalpy above the lowest of these (kJ/mol)
CO/C(C[S@@](C)=O)=N/CCC(C)=O: 0
CO/C(C[S@@](C)=O)=N\CCC(C)=O: 18

C5H10ClNO (±0.8 kJ/mol):

COC[C@@H]1C[N@@]1CCl: 0
COC[C@@H]1C[N@]1CCl: 20

C7H9NOS (±0.8 kJ/mol):

CSC/N=C/c1ccco1: 0
CSC/N=C\c1ccco1: 11

C7H9F (±0.8 kJ/mol):

C=CC(=C)/C=C/CF: 0
C=CC(=C)/C=C\CF: 3

C9H9N (±1.9 kJ/mol):

C[C@@H](C#N)c1ccccc1: 0
C1=C(c2ccncc2)CC1: 130
C#CCCc1ccncc1: 166
C#CC1=CCC[C@@H]1CC#N: 202
C#CC/C(=C\C#N)C1CC1: 307

C18H15NO (±4 kJ/mol):

c1cc2ccc(Oc3ccc4c(c3)CCC4)cc2cn1: 0
c1ccc(Cc2ncccc2Oc2ccccc2)cc1: 26
O=C(Cc1ccc(C#CC2CC2)nc1)c1ccccc1: 247